# Effects of one substituent (calculated, gas phase, 298.15 K, ±2 kJ/mol)

## Deprotonation enthalpy

substituent	molecule	product	deprotonation enthalpy (kJ/mol)
cyano	CC(N)(C#N)C#N	CC([NH-])(C#N)C#N	1503
2-hydroxyethyl	CC(N)(C#N)CCO	CC([NH-])(C#N)CCO	1521
carbamoyl	CC(N)(C#N)C(N)=O	CC([NH-])(C#N)C(N)=O	1521
4-cyanophenyl	CC(N)(C#N)c1ccc(C#N)cc1	CC([NH-])(C#N)c1ccc(C#N)cc1	1522
acetamido	CC(=O)NC(C)(N)C#N	CC(=O)NC(C)([NH-])C#N	1525
4-chlorophenyl	CC(N)(C#N)c1ccc(Cl)cc1	CC([NH-])(C#N)c1ccc(Cl)cc1	1543
4-fluorophenyl	CC(N)(C#N)c1ccc(F)cc1	CC([NH-])(C#N)c1ccc(F)cc1	1548
2-thienyl	CC(N)(C#N)c1cccs1	CC([NH-])(C#N)c1cccs1	1549
fluoromethyl	CC(N)(C#N)CF	CC([NH-])(C#N)CF	1550
dimethylamino	CN(C)C(C)(N)C#N	CN(C)C(C)([NH-])C#N	1557
amino	CC(N)(N)C#N	CC([NH-])(N)C#N	1559
phenyl	CC(N)(C#N)c1ccccc1	CC([NH-])(C#N)c1ccccc1	1561
vinyl	C=CC(C)(N)C#N	C=CC(C)([NH-])C#N	1563
4-methoxyphenyl	COc1ccc(C(C)(N)C#N)cc1	COc1ccc(C(C)([NH-])C#N)cc1	1563
propynyl	CC#CC(C)(N)C#N	CC#CC(C)([NH-])C#N	1565
trimethylsilyl	CC(N)(C#N)[Si](C)(C)C	CC([NH-])(C#N)[Si](C)(C)C	1567
allyl	C=CCC(C)(N)C#N	C=CCC(C)([NH-])C#N	1574
tert-butyl	CC(C)(C)C(C)(N)C#N	CC(C)(C)C(C)([NH-])C#N	1574
methoxymethyl	COCC(C)(N)C#N	COCC(C)([NH-])C#N	1575
isopropyl	CC(C)C(C)(N)C#N	CC(C)C(C)([NH-])C#N	1577

## Imine formation with methylamine with CN

substituent	molecule	product	reaction enthalpy (kJ/mol)
propynyl	CC#CC(=O)CC(=O)O	CC#CC(CC(=O)O)=NC + O	-33
H	O=CCC(=O)O	CN=CCC(=O)O + O	-27
hydroxymethyl	O=C(O)CC(=O)CO	CN=C(CO)CC(=O)O + O	-10
2-furyl	O=C(O)CC(=O)c1ccco1	CN=C(CC(=O)O)c1ccco1 + O	-10
cyanomethyl	N#CCC(=O)CC(=O)O	CN=C(CC#N)CC(=O)O + O	-9
4-cyanophenyl	N#Cc1ccc(C(=O)CC(=O)O)cc1	CN=C(CC(=O)O)c1ccc(C#N)cc1 + O	-9
propargyl	C#CCC(=O)CC(=O)O	C#CCC(CC(=O)O)=NC + O	-9
phenyl	O=C(O)CC(=O)c1ccccc1	CN=C(CC(=O)O)c1ccccc1 + O	-8
4-methylphenyl	Cc1ccc(C(=O)CC(=O)O)cc1	CN=C(CC(=O)O)c1ccc(C)cc1 + O	-6
2-hydroxyethyl	O=C(O)CC(=O)CCO	CN=C(CCO)CC(=O)O + O	-5
isopropenyl	C=C(C)C(=O)CC(=O)O	C=C(C)C(CC(=O)O)=NC + O	-5
4-aminophenyl	Nc1ccc(C(=O)CC(=O)O)cc1	CN=C(CC(=O)O)c1ccc(N)cc1 + O	-1
4-methoxyphenyl	COc1ccc(C(=O)CC(=O)O)cc1	CN=C(CC(=O)O)c1ccc(OC)cc1 + O	4

## Proton affinity

substituent	molecule	product	proton affinity (kJ/mol)
trifluoromethyl	C#Cc1ccncc1C(F)(F)F	C#Cc1cc[nH+]cc1C(F)(F)F	898
methylsulfonyl	C#Cc1ccncc1S(C)(=O)=O	C#Cc1cc[nH+]cc1S(C)(=O)=O	904
fluoro	C#Cc1ccncc1F	C#Cc1cc[nH+]cc1F	906
formyl	C#Cc1ccncc1C=O	C#Cc1cc[nH+]cc1C=O	910
chloro	C#Cc1ccncc1Cl	C#Cc1cc[nH+]cc1Cl	911
bromo	C#Cc1ccncc1Br	C#Cc1cc[nH+]cc1Br	913
acetyl	C#Cc1ccncc1C(C)=O	C#Cc1cc[nH+]cc1C(C)=O	924
carbamoyl	C#Cc1ccncc1C(N)=O	C#Cc1cc[nH+]cc1C(N)=O	926
methoxycarbonyl	C#Cc1ccncc1C(=O)OC	C#Cc1cc[nH+]cc1C(=O)OC	927
acetoxy	C#Cc1ccncc1OC(C)=O	C#Cc1cc[nH+]cc1OC(C)=O	932
methylthio	C#Cc1ccncc1SC	C#Cc1cc[nH+]cc1SC	933
methoxy	C#Cc1ccncc1OC	C#Cc1cc[nH+]cc1OC	943
methyl	C#Cc1ccncc1C	C#Cc1cc[nH+]cc1C	943
phenyl	C#Cc1ccncc1-c1ccccc1	C#Cc1cc[nH+]cc1-c1ccccc1	946
cyclopropyl	C#Cc1ccncc1C1CC1	C#Cc1cc[nH+]cc1C1CC1	948
isopropyl	C#Cc1ccncc1C(C)C	C#Cc1cc[nH+]cc1C(C)C	949
tert-butyl	C#Cc1ccncc1C(C)(C)C	C#Cc1cc[nH+]cc1C(C)(C)C	953
acetamido	C#Cc1ccncc1NC(C)=O	C#Cc1cc[nH+]cc1NC(C)=O	954
aminomethyl	C#Cc1ccncc1CN	C#Cc1cc[nH+]cc1CN	955
dimethylamino	C#Cc1ccncc1N(C)C	C#Cc1cc[nH+]cc1N(C)C	961